## Conformers, computed (isolated molecules, atoms numbered as in the SMILES, hydrogens last, machine-learned potential, ±0.4 kJ/mol)

### CS[C@@H]1CCC[C@H](Cc2ccccc2)N1

{"conformer": "1", "shape": "C1-S2-C3-C4 -173°; C6-C7-C8-C9 -63°; C7-C8-C9-C10 92°; S2 on C3 equatorial; C8 on C7 equatorial", "delta_e_kj_per_mol": 0.00}
{"conformer": "2", "shape": "C1-S2-C3-C4 -173°; C6-C7-C8-C9 63°; C7-C8-C9-C10 75°; S2 on C3 equatorial; C8 on C7 equatorial", "delta_e_kj_per_mol": 1.30}
{"conformer": "3", "shape": "C1-S2-C3-C4 61°; C6-C7-C8-C9 -53°; C7-C8-C9-C10 100°; S2 on C3 equatorial; C8 on C7 equatorial", "delta_e_kj_per_mol": 2.61}
{"conformer": "4", "shape": "C1-S2-C3-C4 -173°; C6-C7-C8-C9 168°; C7-C8-C9-C10 88°; S2 on C3 equatorial; C8 on C7 equatorial", "delta_e_kj_per_mol": 3.03}

### CS[C@@H]1CCC[C@@H](N(C)C)N1

{"conformer": "1", "shape": "C1-S2-C3-C4 180°; C6-C7-N8-C9 -76°; S2 on C3 axial; N8 on C7 equatorial", "delta_e_kj_per_mol": 0.00}
{"conformer": "2", "shape": "C1-S2-C3-C4 59°; C6-C7-N8-C9 178°; S2 on C3 equatorial; N8 on C7 axial", "delta_e_kj_per_mol": 4.95}
{"conformer": "3", "shape": "C1-S2-C3-C4 -74°; C6-C7-N8-C9 66°; S2 on C3 axial; N8 on C7 equatorial", "delta_e_kj_per_mol": 8.11}
{"conformer": "4", "shape": "C1-S2-C3-C4 -180°; C6-C7-N8-C9 -179°; S2 on C3 axial; N8 on C7 equatorial", "delta_e_kj_per_mol": 15.09}
{"conformer": "5", "shape": "C1-S2-C3-C4 34°; C6-C7-N8-C9 65°; S2 on C3 axial; N8 on C7 equatorial", "delta_e_kj_per_mol": 21.75}